Bonds broken and formed, calculated (gas phase, 298.15 K, bond dissociation enthalpies in kJ/mol, machine-learned potential, ±2 kJ/mol):

CN(CS)C(=O)CBr + OO (hydrogen peroxide) → OCBr + CN(CS)C(=O)O; broken C-C in CN(CS)C(=O)CBr 351.0, O-O in OO (hydrogen peroxide) 209.5; formed C-O in OCBr 397.4, C-O in CN(CS)C(=O)O 455.1; ΔH 560.5 - 852.5 = -292.0 kJ/mol